## Isomers of C16H22, calculated (gas phase, 298.15 K, ±0.3 kcal/mol)

isomer: relative enthalpy (kcal/mol)
Cc1ccc([C@H]2CCC=C[C@@H]2C(C)C)cc1: 0.0
Cc1ccc([C@H]2CCC=C[C@H]2C(C)C)cc1: 2.1